Enthalpies of homolysis, computed (isolated molecules, 298.15 K, some bonds left out, ±0.02 eV)

CC(=O)C1CCCCO1:

bond: radicals formed, enthalpy of homolysis (eV)
C-H: CC(=O)C1CC[CH]CO1 + [H], 4.354
C-H: CC(=O)C1[CH]CCCO1 + [H], 4.352
C-H: CC(=O)C1C[CH]CCO1 + [H], 4.303
C-H: CC(=O)C1CCC[CH]O1 + [H], 4.185
C-H: [CH2]C(=O)C1CCCCO1 + [H], 4.143
C-C: [CH3] + O=[C]C1CCCCO1, 3.726
C-C: C[C]=O + [CH]1CCCCO1, 3.487

CC1CCCC(Br)O1:

C-H: [CH2]C1CCCC(Br)O1 + [H], 4.470
C-H: CC1[CH]CCC(Br)O1 + [H], 4.356
C-H: CC1C[CH]CC(Br)O1 + [H], 4.327
C-H: CC1CCC[C](Br)O1 + [H], 4.249
C-H: C[C]1CCCC(Br)O1 + [H], 4.186
C-C: [CH3] + BrC1CCC[CH]O1, 3.930
C-Br: CC1CCC[CH]O1 + [Br], 3.092

CC1CCCC(C=O)O1:

C-H: [CH2]C1CCCC(C=O)O1 + [H], 4.464
C-H: CC1[CH]CCC(C=O)O1 + [H], 4.367
C-H: CC1CC[CH]C(C=O)O1 + [H], 4.356
C-H: CC1C[CH]CC(C=O)O1 + [H], 4.302
C-H: C[C]1CCCC(C=O)O1 + [H], 4.136
C-H: CC1CCCC([C]=O)O1 + [H], 3.916
C-C: [CH3] + O=CC1CCC[CH]O1, 3.873
C-C: CC1CCC[CH]O1 + [CH]=O, 3.472

CC1CCCC(CN)O1:

C-H: [CH2]C1CCCC(CN)O1 + [H], 4.461
C-H: CC1[CH]CCC(CN)O1 + [H], 4.363
C-H: CC1CC[CH]C(CN)O1 + [H], 4.360
N-H: CC1CCCC(C[NH])O1 + [H], 4.352
C-H: CC1C[CH]CC(CN)O1 + [H], 4.292
C-H: CC1CCC[C](CN)O1 + [H], 4.147
C-H: C[C]1CCCC(CN)O1 + [H], 4.127
C-H: CC1CCCC([CH]N)O1 + [H], 3.997
C-C: [CH3] + NCC1CCC[CH]O1, 3.858
C-N: [CH2]C1CCCC(C)O1 + [NH2], 3.795
C-C: CC1CCC[CH]O1 + [CH2]N, 3.550

CC1CCCC(Cl)O1:

C-H: [CH2]C1CCCC(Cl)O1 + [H], 4.505
C-H: CC1[CH]CCC(Cl)O1 + [H], 4.358
C-H: CC1C[CH]CC(Cl)O1 + [H], 4.327
C-H: CC1CCC[C](Cl)O1 + [H], 4.195
C-H: C[C]1CCCC(Cl)O1 + [H], 4.183
C-C: [CH3] + ClC1CCC[CH]O1, 3.925
C-Cl: CC1CCC[CH]O1 + [Cl], 3.701

CC1CCCC(F)O1:

C-F: CC1CCC[CH]O1 + [F], 5.138
C-H: [CH2]C1CCCC(F)O1 + [H], 4.469
C-H: CC1[CH]CCC(F)O1 + [H], 4.365
C-H: CC1C[CH]CC(F)O1 + [H], 4.319
C-H: CC1CCC[C](F)O1 + [H], 4.279
C-H: C[C]1CCCC(F)O1 + [H], 4.179
C-C: [CH3] + FC1CCC[CH]O1, 3.916